# Computed conformers of CC(=O)CN(CCCN1CCCC1)c1[nH]nc2cnnnc12 (gas phase, atoms numbered as in the SMILES, hydrogens last, ±0.004 eV)

conformer: shape | relative energy (eV)
- 1: C1-C2-C4-N5 -63°; C2-C4-N5-C6 -66°; C4-N5-C6-C7 -97°; N5-C6-C7-C8 -63°; C6-C7-C8-N9 -56°; hydrogen bond N15-H···N9 1.83 Å | 0.000
- 2: C1-C2-C4-N5 -166°; C2-C4-N5-C6 -80°; C4-N5-C6-C7 -117°; N5-C6-C7-C8 -176°; C6-C7-C8-N9 -170° | 0.326